# Conformers of CC(=O)C/C(=C/C(C)C)C1CC1 (computed, gas phase, atoms numbered as in the SMILES, hydrogens last, from a machine-learned potential, ±0.004 eV)

conformer  shape                                                                       relative energy (eV)
1          C1-C2-C4-C5 -56°; C2-C4-C5-C6 111°; C5-C6-C7-C8 -103°; C4-C5-C10-C11 -16°   0.000
2          C1-C2-C4-C5 -170°; C2-C4-C5-C6 -114°; C5-C6-C7-C8 -119°; C4-C5-C10-C11 60°  0.002
3          C1-C2-C4-C5 174°; C2-C4-C5-C6 103°; C5-C6-C7-C8 -124°; C4-C5-C10-C11 19°    0.026
4          C1-C2-C4-C5 -56°; C2-C4-C5-C6 107°; C5-C6-C7-C8 -125°; C4-C5-C10-C11 136°   0.028
5          C1-C2-C4-C5 170°; C2-C4-C5-C6 98°; C5-C6-C7-C8 115°; C4-C5-C10-C11 44°      0.035